Deprotonation enthalpies of C#CC(N)C(=O)OCN(C)C, computed (gas phase, 298.15 K, from a machine-learned potential, ±0.5 kcal/mol):

ion formed	atom	deprotonation enthalpy (kcal/mol)
C#C[C-](N)C(=O)OCN(C)C	C	350.3
[C-]#CC(N)C(=O)OCN(C)C	C	366.4
C#CC([NH-])C(=O)OCN(C)C	N	377.3